**Conformers, computed (isolated molecules, atoms numbered as in the SMILES, hydrogens last, ±0.4 kJ/mol)**

COO[C@@H]1C[C@@H](OC(C)=O)CO1:

| conformer | shape | energy above the lowest (kJ/mol) |
| --- | --- | --- |
| 1 | C1-O2-O3-C4 -111°; O2-O3-C4-C5 -173°; C5-C6-O7-C8 -171°; C6-O7-C8-C9 -180° | 0.0 |
| 2 | C1-O2-O3-C4 -112°; O2-O3-C4-C5 -173°; C5-C6-O7-C8 -171°; C6-O7-C8-C9 179° | 0.1 |
| 3 | C1-O2-O3-C4 117°; O2-O3-C4-C5 54°; C5-C6-O7-C8 -175°; C6-O7-C8-C9 178° | 2.3 |
| 4 | C1-O2-O3-C4 140°; O2-O3-C4-C5 -176°; C5-C6-O7-C8 -170°; C6-O7-C8-C9 179° | 5.8 |
| 5 | C1-O2-O3-C4 134°; O2-O3-C4-C5 -177°; C5-C6-O7-C8 -76°; C6-O7-C8-C9 -179° | 6.4 |

COO[C@@H]1CCCO1:

| conformer | shape | energy above the lowest (kJ/mol) |
| --- | --- | --- |
| 1 | C1-O2-O3-C4 -111°; O2-O3-C4-C5 -172° | 0.0 |
| 2 | C1-O2-O3-C4 -112°; O2-O3-C4-C5 -176° | 1.6 |
| 3 | C1-O2-O3-C4 114°; O2-O3-C4-C5 57° | 4.1 |
| 4 | C1-O2-O3-C4 114°; O2-O3-C4-C5 54° | 4.2 |
| 5 | C1-O2-O3-C4 119°; O2-O3-C4-C5 -178° | 7.4 |

COP(=O)(OC)[C@@H]1C[C@H](C(C)C)CO1:

| conformer | shape | energy above the lowest (kJ/mol) |
| --- | --- | --- |
| 1 | C1-O2-P3-O4 51°; O2-P3-O5-C6 162°; O2-P3-C7-C8 -76°; C8-C9-C10-C11 -176° | 0.0 |
| 2 | C1-O2-P3-O4 35°; O2-P3-O5-C6 -76°; O2-P3-C7-C8 178°; C8-C9-C10-C11 -63° | 6.4 |
| 3 | C1-O2-P3-O4 -42°; O2-P3-O5-C6 -158°; O2-P3-C7-C8 -45°; C8-C9-C10-C11 -175° | 6.8 |
| 4 | C1-O2-P3-O4 -22°; O2-P3-O5-C6 82°; O2-P3-C7-C8 -68°; C8-C9-C10-C11 -175° | 8.1 |
| 5 | C1-O2-P3-O4 -54°; O2-P3-O5-C6 -165°; O2-P3-C7-C8 65°; C8-C9-C10-C11 -176° | 8.7 |

COP(=O)(OC)[C@@H]1C[C@H](C)CO1:

| conformer | shape | energy above the lowest (kJ/mol) |
| --- | --- | --- |
| 1 | C1-O2-P3-O4 35°; O2-P3-O5-C6 -75°; O2-P3-C7-C8 178° | 0.0 |
| 2 | C1-O2-P3-O4 -44°; O2-P3-O5-C6 -158°; O2-P3-C7-C8 -45° | 6.5 |
| 3 | C1-O2-P3-O4 -44°; O2-P3-O5-C6 -150°; O2-P3-C7-C8 -175° | 8.2 |
| 4 | C1-O2-P3-O4 -52°; O2-P3-O5-C6 -165°; O2-P3-C7-C8 64° | 8.7 |
| 5 | C1-O2-P3-O4 173°; O2-P3-O5-C6 -83°; O2-P3-C7-C8 167° | 11.0 |

COP(=O)(OC)[C@@H]1C[C@@H](Cc2ccccc2)CO1:

| conformer | shape | energy above the lowest (kJ/mol) |
| --- | --- | --- |
| 1 | C1-O2-P3-O4 34°; O2-P3-O5-C6 -76°; O2-P3-C7-C8 178°; C8-C9-C10-C11 176°; C9-C10-C11-C12 77° | 0.0 |
| 2 | C1-O2-P3-O4 35°; O2-P3-O5-C6 -79°; O2-P3-C7-C8 178°; C8-C9-C10-C11 -64°; C9-C10-C11-C12 -73° | 0.6 |
| 3 | C1-O2-P3-O4 36°; O2-P3-O5-C6 -78°; O2-P3-C7-C8 173°; C8-C9-C10-C11 179°; C9-C10-C11-C12 -106° | 0.6 |
| 4 | C1-O2-P3-O4 -31°; O2-P3-O5-C6 83°; O2-P3-C7-C8 62°; C8-C9-C10-C11 177°; C9-C10-C11-C12 -103° | 6.2 |
| 5 | C1-O2-P3-O4 -43°; O2-P3-O5-C6 -157°; O2-P3-C7-C8 -45°; C8-C9-C10-C11 -65°; C9-C10-C11-C12 105° | 6.9 |

COP(=O)(OC)[C@@H]1C[C@@H](OC(C)=O)CO1:

| conformer | shape | energy above the lowest (kJ/mol) |
| --- | --- | --- |
| 1 | C1-O2-P3-O4 50°; O2-P3-O5-C6 162°; O2-P3-C7-C8 -75°; C8-C9-O10-C11 -171°; C9-O10-C11-C12 -180° | 0.0 |
| 2 | C1-O2-P3-O4 49°; O2-P3-O5-C6 162°; O2-P3-C7-C8 -78°; C8-C9-O10-C11 -171°; C9-O10-C11-C12 -180° | 0.5 |
| 3 | C1-O2-P3-O4 49°; O2-P3-O5-C6 164°; O2-P3-C7-C8 -78°; C8-C9-O10-C11 -175°; C9-O10-C11-C12 178° | 3.6 |
| 4 | C1-O2-P3-O4 168°; O2-P3-O5-C6 83°; O2-P3-C7-C8 175°; C8-C9-O10-C11 -171°; C9-O10-C11-C12 180° | 10.0 |
| 5 | C1-O2-P3-O4 162°; O2-P3-O5-C6 161°; O2-P3-C7-C8 -75°; C8-C9-O10-C11 -170°; C9-O10-C11-C12 -180° | 10.5 |